**Geometry, calculated (isolated molecules, Å, at the energy minimum)**

20
C8H6F3NO2
C -0.0365 0.0860 1.0309
F 2.2479 -0.1408 -3.3621
O -3.0979 -2.0004 3.0378
H 2.6963 -0.0232 -0.9802
C -0.4318 -0.0149 2.4753
H 2.0559 -0.1831 1.4048
C 1.0574 0.4031 -3.0952
F 0.1616 -0.1772 -3.9013
O -1.1151 -1.2497 2.7374
C 0.6806 0.2595 -1.6504
H -2.0526 0.3588 0.3400
C -1.0125 0.2797 0.0523
H -1.0919 0.8041 2.7611
F 1.1260 1.6923 -3.4589
C 1.6609 0.0657 -0.6878
N -2.5136 -1.0046 2.8516
H -1.4155 0.5109 -2.0423
C 1.2963 -0.0235 0.6516
C -0.6594 0.3654 -1.2847
H 0.4440 -0.0080 3.1199

Structure: O=NOCc1ccc(C(F)(F)F)cc1

14
C4H8O2
H -1.9014 -0.1183 -1.5731
C 0.5581 1.0048 -1.1097
H 0.8516 1.7425 -0.3622
C -1.3288 -0.5952 -0.7892
H -0.0969 1.4816 -1.8350
H -0.7384 0.9128 1.9573
H 0.1625 -1.7481 0.9825
O 0.9129 0.0176 1.7358
C 0.6673 -0.8487 0.6313
H 1.6734 -1.1036 0.2915
O -0.3448 0.1704 2.4323
H -1.7774 -1.4399 -0.2843
C -0.1092 -0.1684 -0.4579
H 1.4711 0.6926 -1.6193

Structure: C=C(C)COO

14
C4H8O2
H -1.4804 -0.6210 1.2166
H 1.8992 -1.4409 1.7605
O -1.6005 -0.7204 -0.6499
C -0.8612 0.3272 -1.2552
H 0.9943 0.1210 2.1575
H -0.0037 1.4080 0.3974
C 1.1049 -0.3859 0.1160
O -2.1039 -0.2059 0.6068
H -1.5204 1.1692 -1.4730
H 1.4658 -1.1114 -0.6052
H -0.5383 -0.1233 -2.1950
C 0.3325 0.7763 -0.4236
C 1.3423 -0.5838 1.4122
H 0.9694 1.3910 -1.0649

Structure: C=CCCOO

11
C3H6O2
H 0.3644 0.4826 2.5212
H -0.6859 1.7757 -1.0752
H -0.3791 -1.7839 -0.8704
H 1.6350 0.2597 1.1974
O -0.7411 -0.0133 -1.6748
C -0.3229 -0.3161 0.6931
H 1.0427 -0.7145 -0.9121
C 0.6045 0.1709 1.5151
O -0.1372 1.3003 -1.7106
H -1.3546 -0.3954 1.0165
C -0.0259 -0.7658 -0.7003

Structure: C=CCOO